Isomers (computed, isolated molecules, 298.15 K, from a machine-learned potential, ±1.3 kJ/mol)

**C4H7NS2**

isomer	ΔH relative to the lowest isomer listed (kJ/mol)
N[C@]12S[C@H]1C[C@H]2S	113.0
CSSCCC#N	0.0

**C9H16FNO3S**

isomer	ΔH relative to the lowest isomer listed (kJ/mol)
COC(=O)CN(C)[C@]1(C)C[C@@]1(F)SCO	1.8
COC(=O)CN(C)[C@]1(C)C[C@]1(F)SCO	0.0

**C15H18BrFN2O**

isomer	ΔH relative to the lowest isomer listed (kJ/mol)
O=C[C@H]1CCC[C@H]2[C@@H]1c1c(Br)ncnc1CCC[C@@H]2F	8.1
O=C[C@H]1CCC[C@H]2[C@H]1c1c(Br)ncnc1CCC[C@H]2F	1.0
O=C[C@H]1CCC[C@@H]2[C@H]1c1c(Br)ncnc1CCC[C@H]2F	38.0
O=C[C@H]1CCC[C@H]2[C@H]1c1c(Br)ncnc1CCC[C@@H]2F	0.0

**C2H5N3OS**

isomer	ΔH relative to the lowest isomer listed (kJ/mol)
C[S@](=O)CN=[N+]=[N-]	222.6
NNC(=S)NC=O	0.0